Geometry (calculated, gas phase, Å, at the energy minimum):

23
C10H7NO5
H 4.49 -2.08 -0.93
O -3.97 3.36 -0.89
C -2.77 1.93 0.42
C 2.38 -1.99 -1.07
H 0.45 0.94 -1.79
O 1.54 -2.82 -0.86
N -3.90 2.78 0.18
O -4.71 2.86 1.09
H 3.90 -1.49 -2.48
H -0.60 -0.73 2.81
C -1.24 0.54 1.18
C 3.72 -2.21 -1.69
C -0.38 -0.36 1.82
H 1.44 -1.47 1.61
C 0.22 0.59 -0.80
C -2.48 1.18 1.51
H -3.07 1.11 2.40
C 1.04 -0.30 -0.13
C -0.92 0.98 -0.11
H 3.77 -3.22 -2.08
O -1.86 1.85 -0.58
O 2.22 -0.66 -0.76
C 0.76 -0.77 1.16
SMILES: CC(=O)Oc1ccc2cc([N+](=O)[O-])oc2c1

33
C11H17NO3S
C 0.83 1.57 0.09
H 1.53 -0.49 3.25
C -0.27 1.46 -0.74
C -3.08 -1.04 -1.50
H -2.46 -1.91 -1.73
H -3.59 1.38 -0.33
C -0.74 -0.70 0.13
H -1.17 -0.48 -3.37
O 2.27 0.73 1.73
H 5.71 -0.91 2.71
H -0.50 2.29 -1.40
H -2.69 0.33 -3.79
C -2.30 0.26 -1.67
H 1.45 2.45 0.09
H -4.11 1.39 -2.02
N 4.94 -0.69 2.10
H 2.93 0.54 3.63
H -1.29 1.28 -3.31
C -1.83 0.35 -3.12
O 3.05 -2.19 1.47
C -3.24 1.43 -1.36
H 5.14 -0.82 1.12
H -3.93 -1.04 -2.18
H -3.46 -1.15 -0.48
C 0.38 -0.63 0.97
C -1.09 0.33 -0.74
C 1.15 0.52 0.95
C 2.45 -0.06 2.86
S 3.56 -1.44 2.57
H -2.75 2.39 -1.50
O 3.80 -2.03 3.84
H 0.64 -1.48 1.58
H -1.33 -1.61 0.16
SMILES: CC(C)(C)c1ccc(OCS(N)(=O)=O)cc1

27
C11H13NO2
C -3.25 1.35 -0.09
H -2.80 1.45 2.30
C -4.12 2.19 -0.14
H 4.15 -0.41 -2.78
C 0.69 -0.53 0.43
C 2.54 0.30 -0.89
H -0.22 0.29 3.37
H 1.36 -2.60 -2.19
H -4.89 2.92 -0.22
H -0.79 1.65 1.09
O 0.44 -0.01 2.73
H -2.62 -0.62 0.20
H -0.15 -2.38 -0.26
C -1.32 0.71 1.27
H 1.78 1.25 0.87
H 3.40 -1.82 -3.21
C 2.44 -0.79 -1.76
H -1.57 0.34 -0.83
N 3.27 -0.88 -2.88
C 1.68 0.42 0.19
C 1.45 -1.75 -1.52
C 0.60 -1.62 -0.44
C -0.28 -0.37 1.57
O -2.10 0.81 2.45
C -2.19 0.37 0.06
H -0.82 -1.31 1.72
H 3.30 1.04 -1.06
SMILES: C#CC[C@@H](O)[C@H](O)c1ccc(N)cc1

44
C13H26N4O
H 0.14 0.64 3.99
C 2.28 0.14 2.46
N 1.95 -0.44 3.77
H 3.31 -0.55 0.72
C 0.88 -0.03 -0.41
H -2.51 1.45 -4.31
H -0.31 -3.05 -0.64
H -1.27 -1.39 4.11
H -1.87 -1.68 -1.69
H 1.74 0.46 -0.88
H -0.72 -0.10 1.85
O 1.13 0.74 -3.70
C -0.71 -1.18 2.06
H -0.20 3.27 -3.50
H 0.39 0.72 0.21
H -2.45 3.17 -4.69
C -0.35 -1.40 3.53
H 3.22 0.69 2.58
H 0.47 -2.87 1.50
H 2.84 -1.81 1.84
H -2.38 3.59 -2.31
H 1.53 0.89 2.16
N -0.62 0.64 -2.26
H -0.23 2.38 -5.00
H 1.75 -1.95 -0.30
C -2.12 2.41 -3.97
H -1.45 1.13 -1.95
H 0.46 -1.10 -2.21
C 1.33 -1.23 0.42
H 0.10 -2.38 3.67
C 0.56 -0.36 4.18
H -1.86 -0.61 -0.29
H 2.52 0.01 4.47
H 0.54 -0.51 5.25
C -0.09 -0.47 -1.50
C -1.24 -1.28 -0.90
N -2.64 2.66 -2.62
C 2.49 -0.90 1.36
H -1.74 -1.52 1.92
C -0.60 2.37 -3.97
H -3.65 2.62 -2.62
N -0.80 -2.38 -0.05
C 0.12 -1.95 1.02
C 0.06 1.17 -3.31
SMILES: NCCC(=O)N[C@@H]1CN[C@@H]2CCCNCC[C@@H]2C1

44
C13H26N4O
N 0.11 2.09 1.15
N 3.84 -0.48 1.16
H -1.97 2.13 1.19
H 4.27 -1.32 -0.75
H 2.73 0.40 -1.41
C 2.50 2.07 1.20
C 3.86 1.92 0.51
H 2.32 3.12 1.42
C -1.17 1.79 0.53
H 1.27 2.14 -0.55
H -5.99 -2.51 -2.04
H 3.74 1.91 -0.57
H -1.23 2.37 -0.40
H -0.17 0.34 -1.58
C 3.43 -1.15 -0.06
H -0.27 -1.24 -0.81
C -3.21 -1.10 -0.55
C 1.18 0.10 0.08
C -0.16 -0.17 -0.61
H 1.21 -0.44 1.03
C 4.66 0.70 0.98
H 4.47 2.80 0.73
C -5.18 -2.49 -1.31
H 2.52 1.53 2.15
H 4.33 -1.14 1.74
C 2.32 -0.42 -0.82
H -4.99 -2.80 0.68
N -2.61 0.11 -0.48
H -4.49 -3.29 -1.56
H 5.50 0.53 0.29
H -2.94 0.84 -1.09
H -4.12 -1.00 -2.47
H 1.91 -1.13 -1.54
H 0.14 1.70 2.09
H -1.39 -0.26 1.13
O -2.79 -2.07 0.06
H 3.04 -2.13 0.23
H 5.09 0.93 1.96
N -5.74 -2.78 0.00
C 1.28 1.61 0.41
H -5.11 -0.33 -1.17
C -4.44 -1.16 -1.43
C -1.34 0.31 0.21
H -6.39 -2.05 0.28
SMILES: NCCC(=O)N[C@@H]1CN[C@H]2CCCNCC[C@@H]2C1